## Effects of one substituent, computed (isolated molecules, 298.15 K, ±3 kJ/mol)

### Addition of water to the C≡N bond with O

substituent	molecule	product	reaction enthalpy (kJ/mol)
H	CC(N)(C#N)c1ccc(N)cc1	CC(N)(C(N)=O)c1ccc(N)cc1	-80.1
methoxycarbonyl	COC(=O)CC(N)(C#N)c1ccc(N)cc1	COC(=O)CC(N)(C(N)=O)c1ccc(N)cc1	-80.3
cyclopropyl	N#CC(N)(CC1CC1)c1ccc(N)cc1	NC(=O)C(N)(CC1CC1)c1ccc(N)cc1	-78.5
methoxy	COCC(N)(C#N)c1ccc(N)cc1	COCC(N)(C(N)=O)c1ccc(N)cc1	-84.2
methyl	CCC(N)(C#N)c1ccc(N)cc1	CCC(N)(C(N)=O)c1ccc(N)cc1	-76.7
methylsulfonyl	CS(=O)(=O)CC(N)(C#N)c1ccc(N)cc1	CS(=O)(=O)CC(N)(C(N)=O)c1ccc(N)cc1	-92.8

### Bond dissociation enthalpy

substituent	molecule	product	bond dissociation enthalpy (kJ/mol)
vinyl	C=CC(O)C(=O)OCNC(C)=O	C=C[CH]C(=O)OCNC(C)=O + [OH]	322.5
bromo	CC(=O)NCOC(=O)C(O)Br	CC(=O)NCOC(=O)[CH]Br + [OH]	382.2
methylsulfonyl	CC(=O)NCOC(=O)C(O)S(C)(=O)=O	CC(=O)NCOC(=O)[CH]S(C)(=O)=O + [OH]	395.2
nitro	CC(=O)NCOC(=O)C(O)[N+](=O)[O-]	CC(=O)NCOC(=O)[CH][N+](=O)[O-] + [OH]	403.7
isopropyl	CC(=O)NCOC(=O)C(O)C(C)C	CC(=O)NCOC(=O)[CH]C(C)C + [OH]	379.6
aminomethyl	CC(=O)NCOC(=O)C(O)CN	CC(=O)NCOC(=O)[CH]CN + [OH]	383.2
H	CC(=O)NCOC(=O)CO	[CH2]C(=O)OCNC(C)=O + [OH]	379.0
trifluoromethyl	CC(=O)NCOC(=O)C(O)C(F)(F)F	CC(=O)NCOC(=O)[CH]C(F)(F)F + [OH]	389.0
amino	CC(=O)NCOC(=O)C(N)O	CC(=O)NCOC(=O)[CH]N + [OH]	327.2
fluoro	CC(=O)NCOC(=O)C(O)F	CC(=O)NCOC(=O)[CH]F + [OH]	407.7
formyl	CC(=O)NCOC(=O)C(O)C=O	CC(=O)NCOC(=O)[CH]C=O + [OH]	353.2
methylthio	CSC(O)C(=O)OCNC(C)=O	CS[CH]C(=O)OCNC(C)=O + [OH]	334.9
carbamoyl	CC(=O)NCOC(=O)C(O)C(N)=O	CC(=O)NCOC(=O)[CH]C(N)=O + [OH]	374.0
hydroxymethyl	CC(=O)NCOC(=O)C(O)CO	CC(=O)NCOC(=O)[CH]CO + [OH]	383.9
ethynyl	C#CC(O)C(=O)OCNC(C)=O	C#C[CH]C(=O)OCNC(C)=O + [OH]	327.6
cyano	CC(=O)NCOC(=O)C(O)C#N	CC(=O)NCOC(=O)[CH]C#N + [OH]	344.6
methoxycarbonyl	COC(=O)C(O)C(=O)OCNC(C)=O	COC(=O)[CH]C(=O)OCNC(C)=O + [OH]	382.1
methyl	CC(=O)NCOC(=O)C(C)O	C[CH]C(=O)OCNC(C)=O + [OH]	372.9
benzyl	CC(=O)NCOC(=O)C(O)Cc1ccccc1	CC(=O)NCOC(=O)[CH]Cc1ccccc1 + [OH]	382.5
ethyl	CCC(O)C(=O)OCNC(C)=O	CC[CH]C(=O)OCNC(C)=O + [OH]	388.3

### Hydrogenation of the C=C bond with [H][H]

substituent	molecule	product	reaction enthalpy (kJ/mol)
trifluoromethyl	FC(F)C1=CC1C(F)(F)F	FC(F)C1CC1C(F)(F)F	-240.2
2-oxopropyl	CC(=O)CC1C=C1C(F)F	CC(=O)CC1CC1C(F)F	-240.6
H	FC(F)C1=CC1	FC(F)C1CC1	-243.4
trimethylsilyl	C[Si](C)(C)C1C=C1C(F)F	C[Si](C)(C)C1CC1C(F)F	-251.7
cyanomethyl	N#CCC1C=C1C(F)F	N#CCC1CC1C(F)F	-241.6
chloromethyl	FC(F)C1=CC1CCl	FC(F)C1CC1CCl	-240.0